# Electron affinities of radicals (computed, isolated molecules, 298.15 K, from a machine-learned potential, ±0.4 kcal/mol)

{"radical": "N#CCC1CC[N]1", "anion": "N#CCC1CC[N-]1", "electron_affinity_kcal_per_mol": 28.7}
{"radical": "[NH]CC1=CC1CCl", "anion": "[NH-]CC1=CC1CCl", "electron_affinity_kcal_per_mol": 31.0}
{"radical": "COC1[N]CCCC1F", "anion": "COC1[N-]CCCC1F", "electron_affinity_kcal_per_mol": 32.7}
{"radical": "CO[CH]C(=O)OCOC", "anion": "CO[CH-]C(=O)OCOC", "electron_affinity_kcal_per_mol": 37.3}
{"radical": "N#C[CH]C1CCN1", "anion": "N#C[CH-]C1CCN1", "electron_affinity_kcal_per_mol": 39.9}
{"radical": "CC#CC[S]", "anion": "CC#CC[S-]", "electron_affinity_kcal_per_mol": 49.5}
{"radical": "[CH2]S(=O)(=O)C=CCC=C", "anion": "C=CCC=CS([CH2-])(=O)=O", "electron_affinity_kcal_per_mol": 53.0}
{"radical": "O=C([CH]CO)OO", "anion": "O=C([CH-]CO)OO", "electron_affinity_kcal_per_mol": 57.3}
{"radical": "[NH]c1ccc([N+](=O)[O-])o1", "anion": "[NH-]c1ccc([N+](=O)[O-])o1", "electron_affinity_kcal_per_mol": 61.8}
{"radical": "[O]OC(=O)CCO", "anion": "O=C(CCO)O[O-]", "electron_affinity_kcal_per_mol": 62.8}
{"radical": "[CH2]C(=O)C=CC(N)=O", "anion": "[CH2-]C(=O)C=CC(N)=O", "electron_affinity_kcal_per_mol": 65.8}
{"radical": "CC(=O)C=CC([NH])=O", "anion": "CC(=O)C=CC([NH-])=O", "electron_affinity_kcal_per_mol": 77.6}